A relaxed molecule, calculated positions (Å). Atoms in the order of the SMILES, hydrogens last

atom x y z
C1 2.27 -1.60 -0.66
C2 0.84 -1.54 -0.21
O3 0.31 -2.47 0.36
C4 0.09 -0.26 -0.52
C5 -1.22 -0.16 0.17
C6 -1.74 0.97 0.65
N7 -1.04 2.20 0.51
N8 -1.60 3.18 1.01
N9 -2.01 4.16 1.43
H10 2.36 -1.27 -1.70
H11 2.66 -2.60 -0.55
H12 2.86 -0.91 -0.06
H13 -0.04 -0.24 -1.61
H14 0.73 0.60 -0.28
H15 -1.79 -1.07 0.31
H16 -2.70 1.00 1.15

SMILES: CC(=O)C/C=C\N=[N+]=[N-]